Torsional energies (calculated, isolated molecules, the rest relaxed at each angle, atoms numbered as in the SMILES, hydrogens last, machine-learned potential, ±0.1 kcal/mol)

C#CC[C@@H]1CC[C@@H]1C(C)(C)C:

C6-C7-C8-C9 angle (degrees): energy (kcal/mol)
-150: 3.7
-120: 7.1
-90: 4.1
-60: 0.0
-30: 3.1
0: 6.9
30: 4.2
60: 0.0
90: 3.3
120: 7.0
150: 3.8
180: 0.0

C=CC/C=N/C:

C1-C2-C3-C4 angle (degrees): energy (kcal/mol)
-150: 1.2
-120: 0.0
-90: 0.6
-60: 1.7
-30: 0.8
0: 0.7
30: 0.8
60: 1.7
90: 0.6
120: 0.0
150: 1.2
180: 2.4

C=C=CCF:

C2-C3-C4-F5 angle (degrees): energy (kcal/mol)
-150: 0.9
-120: 0.0
-90: 0.8
-60: 2.3
-30: 2.0
0: 1.4
30: 2.0
60: 2.3
90: 0.8
120: 0.0
150: 0.9
180: 2.1

C[C@@H](C#N)OC(F)(F)F:

C2-O5-C6-F7 angle (degrees): energy (kcal/mol)
-150: 1.2
-120: 2.3
-90: 1.1
-60: 0.0
-30: 1.2
0: 2.3
30: 1.2
60: 0.0
90: 1.1
120: 2.3
150: 1.2
180: 0.0